Bond dissociation enthalpies, calculated (gas phase, 298.15 K, ±0.5 kcal/mol)

**CC(Br)CCC(C)(C)C**

bond	radicals formed	bond dissociation enthalpy (kcal/mol)
C-Br	C[CH]CCC(C)(C)C + bromine atom ([Br])	71.8
C-C	[CH2]CC(C)Br + tert-butyl radical (C[C](C)C)	86.2
C-C	C[C](C)CCC(C)Br + methyl radical ([CH3])	86.5
C-C	[CH2]C(C)Br + [CH2]C(C)(C)C	87.3
C-C	C[CH]Br + [CH2]CC(C)(C)C	88.6
C-C	methyl radical ([CH3]) + CC(C)(C)CC[CH]Br	89.7
C-H	CC(Br)[CH]CC(C)(C)C + hydrogen atom ([H])	95.4
C-H	C[C](Br)CCC(C)(C)C + hydrogen atom ([H])	97.3
C-H	CC(Br)C[CH]C(C)(C)C + hydrogen atom ([H])	99.6
C-H	[CH2]C(Br)CCC(C)(C)C + hydrogen atom ([H])	99.8
C-H	[CH2]C(C)(C)CCC(C)Br + hydrogen atom ([H])	102.6

**CC(Br)CCC=O**

bond	radicals formed	bond dissociation enthalpy (kcal/mol)
C-Br	C[CH]CCC=O + bromine atom ([Br])	72.3
C-C	[CH2]C(C)Br + [CH2]C=O	81.8
C-C	[CH2]CC(C)Br + formyl radical ([CH]=O)	84.8
C-H	CC(Br)CC[C]=O + hydrogen atom ([H])	89.9
C-C	C[CH]Br + [CH2]CC=O	89.9
C-C	methyl radical ([CH3]) + O=CCC[CH]Br	90.2
C-H	CC(Br)C[CH]C=O + hydrogen atom ([H])	91.9
C-H	CC(Br)[CH]CC=O + hydrogen atom ([H])	97.5
C-H	C[C](Br)CCC=O + hydrogen atom ([H])	97.9
C-H	[CH2]C(Br)CCC=O + hydrogen atom ([H])	99.9